Calculated conformers of COC(=O)c1c[nH]c2cc(Br)ccc12 (isolated molecules, atoms numbered as in the SMILES, hydrogens last, from a machine-learned potential, ±0.4 kJ/mol)

| conformer | shape | energy above the lowest (kJ/mol) |
| --- | --- | --- |
| 1 | C1-O2-C3-O4 1°; O2-C3-C5-C6 1° | 0.0 |
| 2 | C1-O2-C3-O4 0°; O2-C3-C5-C6 -179° | 1.2 |